Deprotonation enthalpies (calculated, gas phase, 298.15 K, ±2 kJ/mol):

C#CCN(C)C(=O)CS:

ion formed: atom, deprotonation enthalpy (kJ/mol)
C#CCN(C)C(=O)C[S-]: S, 1429
C#CCN(C)C(=O)[CH-]S: C, 1510
[C-]#CCN(C)C(=O)CS: C, 1523

C=C(C)CN(C)C(C)=O:

C=C(C)CN(C)C([CH2-])=O: C, 1561

C=CCC(=O)N(C)C:

C=C[CH-]C(=O)N(C)C: C, 1505